Reaction thermochemistry (computed, gas phase, 298.15 K, ±0.6 kcal/mol):

{"reaction": "CC(=O)c1sncc1C + methylamine, CN = CN=C(C)c1sncc1C + water, O", "reaction_enthalpy_kcal_per_mol": -0.5}
{"reaction": "CC(=O)c1sncc1C + methanol, CO = COC(C)(O)c1sncc1C", "reaction_enthalpy_kcal_per_mol": -7.5}
{"reaction": "CC(=O)c1sncc1C + chlorine, ClCl = CC(=O)c1snc(Cl)c1C + hydrogen chloride, Cl", "reaction_enthalpy_kcal_per_mol": -29.0}
{"reaction": "CC(=O)c1sncc1C + chlorine, ClCl = Cc1cnsc1C(=O)CCl + hydrogen chloride, Cl", "reaction_enthalpy_kcal_per_mol": -23.3}